Weakest bonds, calculated (gas phase, 298.15 K, ±2 kJ/mol)

| molecule | weakest bond | bond dissociation enthalpy (kJ/mol) |
| --- | --- | --- |
| O=CC1CCCC(N[N+](=O)[O-])C1 | N-N | 214 |